# Calculated conformers (gas phase, atoms numbered as in the SMILES, hydrogens last, ±0.1 kcal/mol)

## C=C(C)[C@@H]1C[C@@H]1S(C)(=O)=O

{"conformer": "1", "shape": "C1-C2-C4-C5 170°; C5-C6-S7-C8 -144°", "energy_above_the_lowest_kcal_per_mol": 0.00}
{"conformer": "2", "shape": "C1-C2-C4-C5 -3°; C5-C6-S7-C8 -132°", "energy_above_the_lowest_kcal_per_mol": 0.46}
{"conformer": "3", "shape": "C1-C2-C4-C5 -33°; C5-C6-S7-C8 88°", "energy_above_the_lowest_kcal_per_mol": 0.51}
{"conformer": "4", "shape": "C1-C2-C4-C5 156°; C5-C6-S7-C8 89°", "energy_above_the_lowest_kcal_per_mol": 1.67}
{"conformer": "5", "shape": "C1-C2-C4-C5 -34°; C5-C6-S7-C8 -166°", "energy_above_the_lowest_kcal_per_mol": 1.81}

## C=C(C)[C@@H]1C[C@H]1SC

{"conformer": "1", "shape": "C1-C2-C4-C5 -21°; C5-C6-S7-C8 144°", "energy_above_the_lowest_kcal_per_mol": 0.00}
{"conformer": "2", "shape": "C1-C2-C4-C5 -23°; C5-C6-S7-C8 -74°", "energy_above_the_lowest_kcal_per_mol": 0.33}
{"conformer": "3", "shape": "C1-C2-C4-C5 95°; C5-C6-S7-C8 144°", "energy_above_the_lowest_kcal_per_mol": 0.59}
{"conformer": "4", "shape": "C1-C2-C4-C5 96°; C5-C6-S7-C8 -74°", "energy_above_the_lowest_kcal_per_mol": 0.74}
{"conformer": "5", "shape": "C1-C2-C4-C5 96°; C5-C6-S7-C8 31°", "energy_above_the_lowest_kcal_per_mol": 4.07}

## C=C(C)[C@@H]1C[C@@H]1[N+](=O)[O-]

{"conformer": "1", "shape": "C1-C2-C4-C5 -33°; C5-C6-N7-O8 168°", "energy_above_the_lowest_kcal_per_mol": 0.00}
{"conformer": "2", "shape": "C1-C2-C4-C5 132°; C5-C6-N7-O8 169°", "energy_above_the_lowest_kcal_per_mol": 1.08}

## C=C(C)[C@@H]1C[C@H]1[Si](C)(C)C

{"conformer": "1", "shape": "C1-C2-C4-C5 -23°; C5-C6-Si7-C8 146°", "energy_above_the_lowest_kcal_per_mol": 0.00}
{"conformer": "2", "shape": "C1-C2-C4-C5 94°; C5-C6-Si7-C8 161°", "energy_above_the_lowest_kcal_per_mol": 0.15}

## C=C(C)[C@@H]1C[C@@H]1c1ccc(C#N)cc1

{"conformer": "1", "shape": "C1-C2-C4-C5 -31°; C5-C6-C7-C8 -13°", "energy_above_the_lowest_kcal_per_mol": 0.00}
{"conformer": "2", "shape": "C1-C2-C4-C5 -167°; C5-C6-C7-C8 -139°", "energy_above_the_lowest_kcal_per_mol": 1.18}

## C=C(C)[C@@H]1C[C@H]1c1ccncc1

{"conformer": "1", "shape": "C1-C2-C4-C5 -23°; C5-C6-C7-C8 -53°", "energy_above_the_lowest_kcal_per_mol": 0.00}
{"conformer": "2", "shape": "C1-C2-C4-C5 93°; C5-C6-C7-C8 -41°", "energy_above_the_lowest_kcal_per_mol": 0.10}